Calculated reaction energies (isolated molecules, 298.15 K, from a machine-learned potential, ±3 kJ/mol)

reaction	type	ΔH (kJ/mol)
NCC1CCCC(S)C1 + ClCl ⇌ NCC1CC(S)CCC1Cl + Cl	chlorination of a saturated carbon	-130
NCC1CCCC(S)C1 + ClCl ⇌ NCC1(Cl)CCCC(S)C1 + Cl	chlorination of a saturated carbon	-144
NCC1CCCC([N+](=O)[O-])C1 + C ⇌ CC1CCCC([N+](=O)[O-])C1 + CN	exchange of groups with methane	18
NCC1CCCC([N+](=O)[O-])C1 + 3 [H][H] ⇌ NCC1CCCC(N)C1 + 2 O	reduction of the nitro group with hydrogen	-427
O=C(O)C1CCCC(Br)C1 + C ⇌ CC1CCCC(Br)C1 + O=CO	exchange of groups with methane	36
O=C(O)C1CCCC(Br)C1 + N ⇌ NC1CCCC(C(=O)O)C1 + Br	exchange of bromine for amino	22
O=C(O)C1CCCC(C(=O)O)C1 + ClCl ⇌ O=C(O)C1CCCC(C(=O)O)C1Cl + Cl	chlorination of a saturated carbon	-125
O=C(O)C1CCCC(C(=O)O)C1 + CN ⇌ CNC(=O)C1CCCC(C(=O)O)C1 + O	condensation of the acid with methylamine	-27